Computed geometry and vibrations of CS[C@]1(CN)CC[C@H]([C@@H](C(C)=O)n2cnnc2O[C@@H](C)O)CC1, C15H26N4O3S (gas phase, Å, at the energy minimum)

Harmonic vibrations (cm^-1): 17, 31, 37, 42, 48, 62, 72, 87, 95, 104, 130, 137, 162, 179, 186, 190, 219, 223, 244, 275, 280, 286, 305, 329, 340, 356, 369, 376, 399, 417, 431, 455, 483, 488, 506, 529, 600, 609, 618, 660, 667, 672, 736, 739, 752, 791, 801, 807, 824, 856, 866, 874, 887, 919, 929, 939, 941, 971, 974, 983, 986, 992, 1021, 1036, 1047, 1050, 1062, 1082, 1101, 1120, 1131, 1163, 1170, 1186, 1192, 1197, 1201, 1222, 1239, 1251, 1268, 1294, 1302, 1319, 1335, 1345, 1347, 1358, 1368, 1375, 1386, 1388, 1396, 1397, 1399, 1406, 1412, 1416, 1469, 1475, 1476, 1485, 1490, 1492, 1492, 1496, 1498, 1503, 1506, 1509, 1515, 1569, 1603, 1669, 1787, 3026, 3031, 3041, 3044, 3046, 3047, 3049, 3049, 3051, 3064, 3075, 3076, 3080, 3085, 3094, 3110, 3117, 3139, 3143, 3153, 3157, 3165, 3261, 3493, 3584, 3696
Zero-point energy: 261.9 kcal/mol
Entropy at 298.15 K (vibrations below 60 cm^-1 counted as 60): 693.2 J/(mol K)
Rotational constants (GHz): 0.413, 0.137, 0.130

49
C15H26N4O3S
N 0.15 -1.06 1.58
C -1.35 1.22 -3.36
H -3.89 -1.19 -2.49
H 1.09 0.37 4.95
C 1.79 2.34 4.35
H 1.18 1.57 -2.08
H -1.15 0.51 -5.26
H 3.90 -2.16 1.82
H -0.92 2.04 -2.80
H -3.98 -2.01 -4.05
C -0.77 -2.06 1.75
C 1.01 -0.78 0.44
H 1.21 1.33 0.30
C 1.24 0.54 -1.70
H 0.87 -0.34 -3.63
N -0.78 -0.89 3.57
C -1.03 -0.11 -2.64
N -1.34 -1.99 2.92
C 0.70 0.55 -0.26
C -3.52 -1.19 -3.51
H 0.86 -1.61 -0.25
H -1.56 -1.09 -0.81
H -0.91 1.90 -0.64
H 2.30 0.28 -1.69
O 0.88 0.67 2.94
H 1.83 2.73 5.36
H -1.02 0.87 4.64
H -2.63 0.23 -1.22
H -0.98 -2.80 0.99
H -2.43 1.37 -3.33
N -0.92 1.35 -4.74
H 1.45 3.13 3.68
H 2.50 -1.76 2.83
H 2.78 2.01 4.04
O -0.45 1.65 4.59
H -1.23 0.84 0.71
H 2.31 -2.93 1.53
C -1.58 -0.08 -1.21
C 0.81 1.20 4.30
C 2.48 -0.87 0.89
C 0.09 -0.38 2.75
C 2.83 -2.01 1.82
C 0.47 -0.40 -2.62
C -0.80 0.87 -0.30
O 3.31 -0.09 0.50
H 0.61 -1.44 -2.30
S -1.74 -1.52 -3.57
H 0.09 1.46 -4.79
H -3.77 -0.26 -4.01